# Molecules in contact, computed (gas phase, best geometry found, against the relaxed molecules far apart, machine-learned potential, ±0.4 kJ/mol)

{"pair": "CC(=O)O (acetic acid) with CC (ethane)", "binding_energy_kj_per_mol": 8, "closest_contact": "H···H 2.15 Å"}
{"pair": "CSCCC=O with S (hydrogen sulfide)", "binding_energy_kj_per_mol": 13, "closest_contact": "O···H 2.23 Å"}
{"pair": "FC1CC1 with CBr (bromomethane)", "binding_energy_kj_per_mol": 13, "closest_contact": "F···H 2.30 Å"}
{"pair": "CCC[C@@H](N)O with c1ccoc1 (furan)", "binding_energy_kj_per_mol": 15, "closest_contact": "H···H 2.70 Å"}
{"pair": "C[SiH2][C@@H]1CO1 with COC (dimethyl ether)", "binding_energy_kj_per_mol": 16, "closest_contact": "O···H 2.42 Å"}
{"pair": "C#CC=C with CNC (dimethylamine)", "binding_energy_kj_per_mol": 19, "closest_contact": "H···N 2.17 Å"}
{"pair": "NC(=S)CS with CSC (dimethyl sulfide)", "binding_energy_kj_per_mol": 25, "closest_contact": "H···S 2.46 Å"}
{"pair": "S/C=N/CCl with N#Cc1ccccc1 (benzonitrile)", "binding_energy_kj_per_mol": 26, "closest_contact": "H···N 2.58 Å"}
{"pair": "Nc1cccs1 with Cl (hydrogen chloride)", "binding_energy_kj_per_mol": 29, "closest_contact": "N···H 1.82 Å"}
{"pair": "Fc1cc[nH]n1 with CSC (dimethyl sulfide)", "binding_energy_kj_per_mol": 34, "closest_contact": "H···S 2.38 Å"}
{"pair": "CC(=S)CCO with N (ammonia)", "binding_energy_kj_per_mol": 38, "closest_contact": "H···N 1.91 Å"}
{"pair": "OCCCl with CC(=O)O (acetic acid)", "binding_energy_kj_per_mol": 44, "closest_contact": "O···H 1.76 Å"}